Distorted molecules: calculated positions (Å) and forces (kcal/mol/Å, ±0.2); atoms in the order of the SMILES, hydrogens last

F[C@@H](Br)COc1ccccc1

Energy above the relaxed shape: 226.9 kcal/mol

19
positions, forces
F -2.046 2.519 -1.576 9.5 53.2 -224.5
C -2.253 2.575 -0.409 75.0 -72.2 310.6
Br -4.029 2.374 0.369 -7.5 10.2 -18.9
C -1.516 1.208 0.085 -127.4 -62.9 50.8
O -0.197 1.188 -0.013 100.8 13.2 -17.5
C 0.632 -0.077 0.150 -71.7 96.5 -47.7
C 1.971 -0.042 -0.413 -37.5 74.8 35.7
C 2.781 -1.194 -0.224 -250.4 242.3 39.2
C 2.082 -2.150 0.157 241.9 -262.8 -21.8
C 0.956 -2.281 0.541 -379.6 3.6 88.2
C -0.172 -1.066 0.484 210.9 -111.0 2.0
H -1.626 3.201 0.498 -39.0 5.2 -80.2
H -1.979 0.978 1.147 31.7 13.6 -28.6
H -2.086 0.365 -0.482 25.1 24.9 2.9
H 2.070 1.100 -0.770 19.9 -67.8 11.9
H 3.540 -1.092 -0.610 325.1 11.3 -144.8
H 2.905 -3.175 -0.009 -65.4 45.9 24.4
H 0.347 -3.143 0.804 25.7 -10.7 -1.4
H -1.121 -1.294 0.645 -86.8 -7.2 19.6

COCCO[SiH2]C(N)=O

Energy above the relaxed shape: 46.0 kcal/mol

20
positions, forces
C 2.681 0.163 0.169 129.4 12.0 -37.8
O 1.438 -0.200 -0.049 -37.0 96.8 -74.4
C 1.059 -1.250 0.573 -67.3 -128.5 101.9
C -0.446 -1.528 0.394 27.9 77.9 -58.6
O -1.129 -0.509 1.108 -39.7 21.2 -28.5
Si -2.441 0.333 0.345 45.6 12.2 32.1
C -1.816 1.595 -1.013 -230.0 -47.4 83.5
N -0.660 1.686 -1.323 268.3 5.6 -54.4
O -2.800 2.189 -1.463 -2.1 10.5 -12.5
H 3.421 -0.613 -0.186 -15.3 7.9 -1.4
H 3.039 0.319 1.143 -12.8 1.7 49.6
H 3.031 1.090 -0.326 -22.9 -9.2 -6.1
H 1.561 -2.190 0.309 11.2 3.2 -8.1
H 1.171 -1.162 1.699 3.2 0.7 -20.3
H -0.648 -1.518 -0.755 0.8 -0.4 40.7
H -0.735 -2.414 0.800 -11.1 -64.5 21.3
H -3.040 1.117 1.471 3.8 -5.4 -10.8
H -3.405 -0.585 -0.209 -6.5 -8.4 -9.1
H 0.089 1.132 -0.797 -33.5 23.1 -26.1
H -0.327 2.272 -2.110 -12.0 -8.9 19.2